Calculated geometry (isolated molecules, Å, at the energy minimum):

20
C5H11NO3
O 0.2277 -1.8844 2.2017
C 0.6895 1.9018 -2.3072
C 0.8549 0.9535 -1.1520
H 1.1908 0.2329 1.3864
H -0.3346 2.0750 0.1826
N -1.7273 -1.3707 0.9387
O 0.2034 -1.8755 -0.1050
C -0.2912 -1.2586 1.0425
H -0.3996 0.6092 2.0324
O 1.7876 0.1743 -1.1068
H 1.5018 1.7706 -3.0145
C 0.1239 0.2017 1.1686
H -1.1446 0.6889 -0.5009
H 0.6676 2.9305 -1.9488
H 0.1724 -2.8313 2.0443
C -0.1961 1.0216 -0.0693
H -2.1348 -1.3617 1.8632
H 1.0333 -1.4424 -0.3466
H -1.9602 -2.2465 0.4896
H -0.2647 1.7113 -2.7989
SMILES: CC(=O)CCC(N)(O)O

22
C5H11BO5
O -1.2841 -1.0476 -0.6208
O 0.9100 -2.2663 -2.4615
C -0.0968 1.3840 -0.2902
H -1.8868 3.1727 0.7899
H 0.9914 0.1715 -1.6480
C 0.0995 -1.1992 -0.2813
H 0.1048 -0.7877 1.6164
C -0.3851 1.6921 1.1548
H -1.0650 1.2944 -0.7878
C 0.7526 0.1517 -0.5848
C -1.0195 3.0276 1.4329
H 1.6964 0.1945 -0.0394
O -0.1317 0.9237 2.0643
B 0.7412 -2.4030 -1.1213
H -1.3090 3.0922 2.4766
O 0.2268 -1.5820 1.0696
H 1.2788 -3.0590 -2.8568
H -0.3088 3.8211 1.1999
H -1.7284 -1.8562 -0.3545
H 0.3783 2.2696 -0.7204
O 1.0837 -3.5546 -0.4928
H 0.9515 -3.4393 0.4552
SMILES: CC(=O)CCC(O)(O)B(O)O

28
C9H16O3
H 1.7319 0.7452 0.0376
H 0.4680 -0.6366 4.3481
C -0.1965 1.0252 -4.2072
C 0.8323 -1.2698 2.2839
C -0.0249 -1.2140 3.5675
C 0.8253 0.9352 -1.8680
O -1.0405 -1.0502 -0.0144
C -0.0518 0.2845 -2.9055
O -1.0382 1.2619 0.0775
H 0.5888 0.8922 2.0707
H -1.5176 0.4762 3.3213
H -0.7404 0.4171 -4.9225
H 0.5746 -2.1349 1.6756
H 1.8069 1.0746 -2.3306
C -0.2824 0.0789 0.3099
H 1.9132 -1.1999 2.3876
H 0.7789 1.3001 -4.6061
C 0.0711 -0.0234 1.7817
C 0.9859 0.2012 -0.5436
H -1.8646 1.1480 0.5548
H -0.7444 1.9505 -4.0245
O -0.6268 -0.7716 -2.7217
C -1.0496 -0.3532 2.7948
H 0.4298 1.9383 -1.6985
H -1.8113 -0.9751 2.3280
H -1.0214 -1.1406 -0.9793
H 1.3748 -0.8044 -0.7035
H -0.3714 -2.1554 3.9866
SMILES: CC(=O)CCC(O)(O)C1CCC1

20
C6H10O4
C 0.8611 1.5106 -0.2011
C 1.9810 2.3217 -0.7903
H 2.8306 2.3114 -0.1066
H 2.1158 -0.1141 0.2897
C -2.0065 -2.0920 0.8293
H 1.1042 -0.3730 -1.1082
C 1.1017 0.0267 -0.0912
O -1.0868 -1.2676 -1.2111
O -2.4645 -3.0246 0.2187
H -1.7689 -1.9122 -1.4386
C 0.1141 -0.7559 0.7670
H 1.6563 3.3440 -0.9540
H 0.5438 -1.7456 0.9328
H -0.0127 -0.2830 1.7414
O -2.1237 0.1334 0.3360
H 2.3157 1.8756 -1.7265
O -0.1736 2.0382 0.1605
C -1.2663 -0.9515 0.1354
H -1.5902 0.9441 0.2993
H -2.1310 -1.9863 1.9176
SMILES: CC(=O)CCC(O)(O)C=O